## Bond dissociation enthalpy by substituent (computed, gas phase, 298.15 K, ±0.4 kcal/mol)

substituent: molecule, product, bond dissociation enthalpy (kcal/mol)
- methoxycarbonyl: COC(=O)COc1cccc(OC(C)=O)c1, COC(=O)COc1c[c]cc(OC(C)=O)c1 + [H], 111.6
- amino: CC(=O)Oc1cccc(OCN)c1, CC(=O)Oc1c[c]cc(OCN)c1 + [H], 112.9
- isopropyl: CC(=O)Oc1cccc(OCC(C)C)c1, CC(=O)Oc1c[c]cc(OCC(C)C)c1 + [H], 112.9
- mercapto: CC(=O)Oc1cccc(OCS)c1, CC(=O)Oc1c[c]cc(OCS)c1 + [H], 113.1
- acetyl: CC(=O)COc1cccc(OC(C)=O)c1, CC(=O)COc1c[c]cc(OC(C)=O)c1 + [H], 113.1
- fluoro: CC(=O)Oc1cccc(OCF)c1, CC(=O)Oc1c[c]cc(OCF)c1 + [H], 113.2
- chloro: CC(=O)Oc1cccc(OCCl)c1, CC(=O)Oc1c[c]cc(OCCl)c1 + [H], 113.2
- nitro: CC(=O)Oc1cccc(OC[N+](=O)[O-])c1, CC(=O)Oc1c[c]cc(OC[N+](=O)[O-])c1 + [H], 113.4

- 4-nitrophenyl: O=[N+]([O-])c1ccc(CC(Cl)C2CCC2)cc1, [CH2]c1ccc([N+](=O)[O-])cc1 + Cl[CH]C1CCC1, 75.2
- 4-methylphenyl: Cc1ccc(CC(Cl)C2CCC2)cc1, [CH2]c1ccc(C)cc1 + Cl[CH]C1CCC1, 75.6
- carboxy: O=C(O)CC(Cl)C1CCC1, [CH2]C(=O)O + Cl[CH]C1CCC1, 83.3
- methoxycarbonyl: COC(=O)CC(Cl)C1CCC1, [CH2]C(=O)OC + Cl[CH]C1CCC1, 83.6
- trimethylsilyl: C[Si](C)(C)CC(Cl)C1CCC1, [CH2][Si](C)(C)C + Cl[CH]C1CCC1, 85.4
- H: CC(Cl)C1CCC1, [CH3] + Cl[CH]C1CCC1, 88.1

- 4-aminophenyl: Nc1ccc(CCC2CO2)cc1, [CH2]c1ccc(N)cc1 + [CH2]C1CO1, 74.8
- 4-methoxyphenyl: COc1ccc(CCC2CO2)cc1, [CH2]c1ccc(OC)cc1 + [CH2]C1CO1, 75.4
- amino: NCCC1CO1, [CH2]N + [CH2]C1CO1, 80.3
- formyl: O=CCCC1CO1, [CH2]C=O + [CH2]C1CO1, 81.3
- chloro: ClCCC1CO1, [CH2]Cl + [CH2]C1CO1, 86.6
- H: CCC1CO1, [CH3] + [CH2]C1CO1, 87.7
- fluoromethyl: FCCCC1CO1, [CH2]CF + [CH2]C1CO1, 88.5
- fluoro: FCCC1CO1, [CH2]F + [CH2]C1CO1, 89.9